Enthalpies of isomers, calculated (gas phase, 298.15 K)

C16H22O4S (±0.3 kcal/mol)

isomer	ΔH relative to the lowest isomer listed (kcal/mol)
COC(=O)[C@]12C[C@H](C#C[C@H]3CO3)CCCO[C@@H]1[C@H](SC)C2	8.2
COC(=O)[C@]12C[C@H](C#C[C@@H]3CO3)CCCO[C@@H]1[C@@H](SC)C2	6.3
COC(=O)[C@]12C[C@H](C#C[C@@H]3CO3)CCCO[C@H]1[C@H](SC)C2	1.5
COC(=O)[C@]12C[C@@H](C#C[C@H]3CO3)CCCO[C@H]1[C@H](SC)C2	0.0

C12H18N2 (±0.2 kcal/mol)

isomer	ΔH relative to the lowest isomer listed (kcal/mol)
c1nc2c([nH]1)C[C@H]1CCCCC[C@H]1C2	2.1
c1nc2c([nH]1)C[C@H]1CCCCC[C@@H]1C2	0.0

C11H14O (±0.2 kcal/mol)

isomer	ΔH relative to the lowest isomer listed (kcal/mol)
C/C(=C/C1CCC1)c1ccco1	1.0
C/C(=C\C1CCC1)c1ccco1	0.0

C5H12O2Si (±0.4 kcal/mol)

isomer	ΔH relative to the lowest isomer listed (kcal/mol)
COC/C=C/[C@H](O)[SiH3]	29.3
OCC/C=C/OC[SiH3]	24.9
COC[C@H](O)/C=C/[SiH3]	22.4
C=CC[C@H](O)[C@H](O)[SiH3]	15.6
C=CCCC(O)(O)[SiH3]	11.4
OC(O)(C[SiH3])C1CC1	7.3
C=CCC(O)(O)C[SiH3]	0.4
CC(=O)CC[C@H](O)[SiH3]	0.0

C14H11FO2S (±0.3 kcal/mol)

isomer	ΔH relative to the lowest isomer listed (kcal/mol)
O=C1OC[C@H](c2ccc(F)cc2)[C@@H]1c1cccs1	0.4
O=C1OC[C@H](c2ccc(F)cc2)[C@H]1c1cccs1	0.0

C7H13NS (±0.19 kcal/mol)

isomer	ΔH relative to the lowest isomer listed (kcal/mol)
CC1(C)CS[C@H]2NC[C@@H]21	25.4
CC1(C)CS[C@H]2NC[C@H]21	0.0

C12H17N (±0.2 kcal/mol)

isomer	ΔH relative to the lowest isomer listed (kcal/mol)
CCC/C=N\CCc1ccccc1	3.1
CCC/C=N/CCc1ccccc1	0.0

C5H9FOSi (±0.18 kcal/mol)

isomer	ΔH relative to the lowest isomer listed (kcal/mol)
O=C[C@H](/C=C\[SiH3])CF	1.4
O=C[C@H](/C=C/[SiH3])CF	0.0